Tautomeric equilibria (calculated, gas phase, 298.15 K, ±1 kJ/mol)

tautomer A: tautomer B, ΔH (A to B) (kJ/mol), ΔG (A to B) (kJ/mol), B at equilibrium (%)
O=CCC1CC1: OC=CC1CC1, 28.4, 30.5, <1
O=CCC1CO1: OC=CC1CO1, 16.4, 20.1, <1
O=CCS: OCC=S, 40.8, 43.6, <1
O=CCS: OC=CS, 17.9, 20.4, <1